Computed forces (±0.014 nN), one bond to hydrogen stretched or pressed. Atoms in the order of the SMILES, hydrogens last

molecule              bond    relaxed length (pm)  length (pm)  force on H, away from its neighbour (nN)  energy above the relaxed shape (zJ)
NC(=O)CCCc1ccc(F)cc1  C9–H23  108.1                99.4         6.262                                     25